Tautomers (computed, isolated molecules, 298.15 K, ±0.4 kcal/mol):

tautomer A	tautomer B	ΔH (A to B) (kcal/mol)	ΔG (A to B) (kcal/mol)	B at equilibrium (%)
CC(N)=[N+]([O-])O	CC(N)[N+](=O)[O-]	-9.8	-9.2	>99
CN(C)C=C(N)C(N)O	CN(C)CC(N)C(N)=O	-23.0	-23.3	>99
CN(C)CC(N)=C(N)O	CN(C)CC(N)C(N)=O	-20.7	-20.8	>99
CN(C)CC(N)C(=N)O	CN(C)CC(N)C(N)=O	-11.7	-12.1	>99
CN(C)CC(=N)C(N)O	CN(C)CC(N)C(N)=O	-19.7	-19.8	>99
COC(O)C(=N)CC(F)F	COC(=O)C(N)CC(F)F	-19.7	-20.2	>99
COC(O)C(N)=CC(F)F	COC(=O)C(N)CC(F)F	-23.6	-24.0	>99
COC(O)=C(N)CC(F)F	COC(=O)C(N)CC(F)F	-25.1	-25.0	>99
COC(O)=CC(N)CF	COC(=O)CC(N)CF	-20.8	-21.8	>99
COC(O)=CC(N)O	COC(=O)CC(N)O	-24.3	-24.2	>99
COCC(N)C=C(O)OC	COCC(N)CC(=O)OC	-24.6	-25.3	>99